**Bond strengths (calculated, isolated molecules, 298.15 K, ±0.02 eV)**

COC1CC(=O)N(N)C1:

bond: radicals formed, bond dissociation enthalpy (eV)
C-O: [CH3] (methyl radical) + NN1CC([O])CC1=O, 3.659
C-O: C[O] (methoxy radical) + NN1C[CH]CC1=O, 3.676
N-N: COC1C[N]C(=O)C1 + [NH2] (amino radical), 3.279
C-H: [CH2]OC1CC(=O)N(N)C1 + [H] (hydrogen atom), 4.157
C-H: CO[C]1CC(=O)N(N)C1 + [H] (hydrogen atom), 4.132
C-H: COC1[CH]C(=O)N(N)C1 + [H] (hydrogen atom), 4.186
N-H: COC1CC(=O)N([NH])C1 + [H] (hydrogen atom), 3.563
C-H: COC1[CH]N(N)C(=O)C1 + [H] (hydrogen atom), 4.040

COC1CC(=O)N(O)C1:

C-O: [CH3] (methyl radical) + [O]C1CC(=O)N(O)C1, 3.690
C-O: C[O] (methoxy radical) + O=C1C[CH]CN1O, 3.686
N-O: COC1C[N]C(=O)C1 + [OH] (hydroxyl radical), 2.998
C-H: [CH2]OC1CC(=O)N(O)C1 + [H] (hydrogen atom), 4.176
C-H: CO[C]1CC(=O)N(O)C1 + [H] (hydrogen atom), 4.138
C-H: COC1[CH]C(=O)N(O)C1 + [H] (hydrogen atom), 4.163
O-H: COC1CC(=O)N([O])C1 + [H] (hydrogen atom), 3.456
C-H: COC1[CH]N(O)C(=O)C1 + [H] (hydrogen atom), 4.019

COC1CNC(=O)C1:

C-O: [CH3] (methyl radical) + [O]C1CNC(=O)C1, 3.660
C-O: C[O] (methoxy radical) + O=C1C[CH]CN1, 3.673
C-H: [CH2]OC1CNC(=O)C1 + [H] (hydrogen atom), 4.168
C-H: CO[C]1CNC(=O)C1 + [H] (hydrogen atom), 4.117
C-H: COC1[CH]NC(=O)C1 + [H] (hydrogen atom), 4.037
N-H: COC1C[N]C(=O)C1 + [H] (hydrogen atom), 4.684
C-H: COC1[CH]C(=O)NC1 + [H] (hydrogen atom), 4.230

CON1CC(F)CC1=O:

C-O: [CH3] (methyl radical) + [O]N1CC(F)CC1=O, 2.506
N-O: C[O] (methoxy radical) + O=C1CC(F)C[N]1, 2.597
C-F: CON1C[CH]CC1=O + [F] (fluorine atom), 4.875
C-H: [CH2]ON1CC(F)CC1=O + [H] (hydrogen atom), 4.302
C-H: CON1[CH]C(F)CC1=O + [H] (hydrogen atom), 4.030
C-H: CON1C[C](F)CC1=O + [H] (hydrogen atom), 4.353
C-H: CON1CC(F)[CH]C1=O + [H] (hydrogen atom), 4.227

CON1CC(O)CC1=O:

C-O: [CH3] (methyl radical) + [O]N1CC(O)CC1=O, 2.504
N-O: C[O] (methoxy radical) + O=C1CC(O)C[N]1, 2.605
C-O: CON1C[CH]CC1=O + [OH] (hydroxyl radical), 4.087
C-H: [CH2]ON1CC(O)CC1=O + [H] (hydrogen atom), 4.295
C-H: CON1[CH]C(O)CC1=O + [H] (hydrogen atom), 4.069
C-H: CON1C[C](O)CC1=O + [H] (hydrogen atom), 4.155
O-H: CON1CC([O])CC1=O + [H] (hydrogen atom), 4.626
C-H: CON1CC(O)[CH]C1=O + [H] (hydrogen atom), 4.181

CON1CC(S)CC1=O:

C-O: [CH3] (methyl radical) + [O]N1CC(S)CC1=O, 2.512
N-O: C[O] (methoxy radical) + O=C1CC(S)C[N]1, 2.610
C-S: CON1C[CH]CC1=O + [SH] (sulfanyl radical), 3.154
C-H: [CH2]ON1CC(S)CC1=O + [H] (hydrogen atom), 4.292
C-H: CON1[CH]C(S)CC1=O + [H] (hydrogen atom), 4.027
C-H: CON1C[C](S)CC1=O + [H] (hydrogen atom), 4.041
S-H: CON1CC([S])CC1=O + [H] (hydrogen atom), 3.807
C-H: CON1CC(S)[CH]C1=O + [H] (hydrogen atom), 4.079